Relaxed molecules: computed positions (Å); atoms in no particular order

25
C11H9ClO4
C 4.106 -1.646 1.892
C 2.122 -0.802 -1.106
O 2.631 -1.466 -1.970
H 1.102 1.075 -1.062
H 4.721 -0.755 1.974
C -2.946 2.089 -1.007
H -0.970 1.800 -1.755
H 4.708 -2.542 1.982
C -3.719 0.458 0.612
H -3.132 2.979 -1.590
C -1.732 1.419 -1.091
O 3.511 -1.716 0.588
O -0.043 -1.483 0.265
O 2.526 0.268 0.996
C -2.506 -0.201 0.518
C -3.927 1.602 -0.154
C -0.219 -0.475 -0.390
H 0.572 -0.036 -2.344
C 2.734 -0.690 0.291
H 3.329 -1.622 2.652
C 0.881 0.033 -1.302
C -1.503 0.272 -0.330
Cl -5.437 2.431 -0.040
H -2.313 -1.090 1.101
H -4.499 0.102 1.267

SMILES: COC(=O)C(=O)CC(=O)c1ccc(Cl)cc1

---

20
C5H12N2Si
N -1.073 -0.924 -2.884
C -2.090 0.259 0.502
H 1.384 2.293 1.141
N -0.674 -0.072 0.425
H 3.531 1.328 0.664
H -0.958 -2.116 -0.112
H 0.590 -1.731 0.672
H -0.889 -1.753 1.624
C -0.085 0.397 -0.820
C -0.627 -0.321 -2.002
H 1.787 -0.699 -0.914
H 1.947 0.086 1.953
H -2.465 -0.018 1.484
H -2.685 -0.266 -0.258
Si 2.092 1.035 0.836
C -0.472 -1.497 0.653
H -0.378 1.443 -0.928
H 1.846 0.895 -1.622
H -2.223 1.331 0.371
C 1.441 0.328 -0.783

SMILES: CN(C)[C@H](C#N)C[SiH3]

---

15
C5H7FN2
F 1.101 -3.056 1.809
H -1.198 -1.928 0.542
H 2.135 0.444 -0.340
N 2.030 -1.243 0.789
C 0.976 -1.975 1.057
H -1.437 0.135 -1.442
C -0.213 -1.505 0.478
H 0.040 0.995 -1.813
C -1.051 1.811 -0.137
N 1.518 -0.261 0.014
H -1.692 1.466 0.671
C -0.581 0.633 -0.991
H -0.204 2.331 0.307
H -1.611 2.524 -0.740
C 0.187 -0.373 -0.203

SMILES: CCc1cc(F)n[nH]1

---

31
C12H15FO2S
C -0.720 -0.599 0.026
C 4.010 -0.075 0.446
H 0.107 2.465 -1.102
H -2.763 -0.500 -0.789
C -1.818 1.488 -0.717
C -3.384 -1.403 1.860
C 3.372 -0.914 -1.731
C 4.321 -0.689 -0.751
C 2.065 -0.505 -1.495
H 1.320 -0.679 -2.261
H 4.779 0.081 1.186
C -2.094 0.072 -0.147
H 0.255 1.075 0.921
H -1.992 2.238 0.055
C 2.695 0.327 0.661
C 1.706 0.122 -0.301
H 2.435 0.811 1.592
O -2.052 0.770 2.374
H -2.481 -1.984 2.018
S -2.966 0.251 1.394
H -0.200 1.036 -2.087
F 5.587 -1.083 -0.972
H -0.548 -1.285 -0.806
C -0.336 1.471 -1.094
H -3.937 -1.308 2.791
H -0.626 -1.169 0.949
H 3.658 -1.397 -2.654
C 0.290 0.556 -0.040
H -2.478 1.718 -1.547
H -4.014 -1.841 1.092
O -4.192 0.949 1.128

SMILES: CS(=O)(=O)[C@H]1CC[C@H](c2ccc(F)cc2)C1

---

17
C6H8F2O
H -1.964 0.551 -0.803
C -0.930 0.395 -0.514
C 0.460 -1.510 0.584
H 1.141 -1.432 -0.250
C -0.910 -2.046 0.286
F 0.971 2.565 0.983
C -0.012 1.493 -0.825
F 2.172 2.307 -0.824
O -0.042 0.322 -1.637
H 1.666 0.797 0.369
H 0.909 -1.753 1.535
H -1.396 -2.659 1.028
C -0.722 -0.585 0.588
H -1.075 -0.243 1.552
C 1.241 1.709 -0.039
H -1.117 -2.308 -0.741
H -0.393 2.394 -1.293

SMILES: FC(F)[C@H]1O[C@H]1C1CC1

---

21
C5H11NO3S
C 0.870 1.516 -0.813
C -0.189 0.596 -1.426
H 1.003 3.327 0.039
H 1.609 1.739 -1.586
H 0.302 -0.215 -1.958
H -1.350 -1.895 -1.359
O 1.517 0.865 0.277
H -0.428 2.574 0.299
S 0.112 -2.343 0.417
C 0.060 -1.525 2.011
O 1.355 -1.887 -0.271
H -0.907 -1.715 2.471
N 0.290 2.755 -0.392
O -1.698 0.712 0.435
C -1.119 0.025 -0.379
H -2.178 -1.748 0.223
H 0.854 -1.978 2.600
H 1.742 -0.041 0.009
H -0.786 1.172 -2.135
C -1.294 -1.478 -0.353
H 0.238 -0.458 1.887

SMILES: C[S@](=O)CC(=O)C[C@@H](N)O